# Geometry and vibrations, calculated (gas phase, Å, at the energy minimum)

## BrBCc1cccs1, C5H6BBrS

14
BrBCc1cccs1
C 0.6686 0.8954 0.1975
H -1.8338 0.9520 -1.1232
H -1.7462 -0.7572 -1.5904
C -1.5259 -0.0401 -0.8001
B -2.1299 -0.4761 0.5706
C 2.3263 -0.6782 -0.1798
C 2.0336 0.5381 0.3673
H 3.2736 -1.1887 -0.2022
H -2.0995 -1.5962 0.9555
H 0.2288 1.8117 0.5624
H 2.7625 1.1542 0.8697
Br -2.8559 0.8193 1.7690
C -0.0494 -0.0476 -0.4910
S 0.9473 -1.3865 -0.9055

Harmonic vibrations (cm^-1): 28, 44, 138, 195, 274, 333, 497, 556, 582, 608, 675, 706, 757, 794, 841, 865, 871, 916, 1002, 1052, 1080, 1101, 1127, 1200, 1235, 1283, 1393, 1465, 1471, 1566, 2680, 3064, 3126, 3211, 3227, 3257
Zero-point energy: 2.679 eV
Entropy at 298.15 K (vibrations below 60 cm^-1 counted as 60): 389.7 J/(mol K)
Rotational constants (GHz): 3.177, 0.512, 0.468

## C=C/C=C\[C@H](O)C=C, C7H10O

18
C=C/C=C\[C@H](O)C=C
C -0.2046 0.4417 -0.9128
C 0.1802 2.7569 -1.7905
C 0.8765 -0.2421 -0.1261
H -1.4720 -1.0827 1.0941
H 1.5962 -1.4956 1.3743
H -0.0671 -0.8612 -2.3412
O -0.1007 0.0959 -2.2887
C 0.7091 -1.0719 0.9160
H -1.1882 0.1490 -0.5341
C -0.6266 -2.3113 2.5563
H -0.2105 2.3099 0.2252
H 0.2680 -2.7209 3.0065
C -0.0806 1.9303 -0.7814
C -0.5546 -1.4748 1.5135
H 1.8802 -0.0252 -0.4730
H 0.2622 3.8207 -1.6235
H -1.5761 -2.6015 2.9799
H 0.3086 2.3828 -2.7948

Harmonic vibrations (cm^-1): 33, 88, 125, 172, 216, 287, 305, 345, 375, 469, 579, 629, 683, 688, 822, 916, 930, 945, 952, 989, 1004, 1018, 1029, 1052, 1153, 1180, 1243, 1268, 1309, 1322, 1348, 1393, 1401, 1456, 1475, 1638, 1694, 1699, 3026, 3145, 3148, 3157, 3168, 3170, 3178, 3245, 3258, 3843
Zero-point energy: 4.127 eV
Entropy at 298.15 K (vibrations below 60 cm^-1 counted as 60): 390.0 J/(mol K)
Rotational constants (GHz): 5.078, 0.918, 0.871

## C=C[C@H](F)[P@](C)c1ncsn1, C6H8FN2PS

19
C=C[C@H](F)[P@](C)c1ncsn1
H 2.4126 0.5423 2.3659
H 1.6366 0.1694 0.0887
H -2.3813 -1.3150 1.1349
H -2.0134 0.1345 2.0792
C -0.0452 1.5526 0.1309
C -1.6480 -0.5271 1.2948
N -0.6869 -2.0434 -1.1053
C 1.1291 0.8724 0.7387
C 0.6061 -1.2905 -3.0113
C -0.6118 -0.7417 -1.2958
S 0.1727 -2.7781 -2.3059
C 1.5528 1.0728 1.9848
F -0.5286 2.5407 0.9826
P -1.5139 0.4472 -0.2447
H -0.7024 -0.9699 1.5977
N 0.1099 -0.2674 -2.3665
H 0.2319 2.0253 -0.8129
H 1.2217 -1.2014 -3.8929
H 1.0582 1.7772 2.6368

Harmonic vibrations (cm^-1): 37, 40, 82, 98, 136, 151, 212, 227, 275, 294, 318, 370, 449, 506, 567, 639, 666, 712, 720, 779, 805, 853, 871, 896, 915, 937, 943, 965, 1009, 1018, 1133, 1200, 1240, 1287, 1317, 1326, 1350, 1364, 1451, 1460, 1466, 1471, 1688, 3048, 3070, 3140, 3150, 3159, 3172, 3231, 3256
Zero-point energy: 3.687 eV
Entropy at 298.15 K (vibrations below 60 cm^-1 counted as 60): 455.8 J/(mol K)
Rotational constants (GHz): 1.609, 0.516, 0.491

## CN(COC(F)(F)F)[C@H]1CC[C@H]1C(F)(F)F, C8H11F6NO

27
CN(COC(F)(F)F)[C@H]1CC[C@H]1C(F)(F)F
C 1.0744 0.7844 1.0666
C 0.6284 -1.2159 -1.0446
H -0.6412 -1.6432 -2.7943
H -0.4435 0.6345 -1.3400
O 1.5351 1.8504 0.1520
F -1.0276 -2.5651 0.9850
F -2.7217 -1.2467 1.1814
F 3.6964 1.3407 0.2823
C -1.5344 -1.1520 -0.8594
H -2.2146 1.0907 0.8592
C -0.3801 -0.1520 -0.5777
H -0.5779 -3.0185 -1.6781
F -2.8278 -2.9513 -0.1271
C -2.0157 -1.9722 0.3054
F 3.0524 3.2430 -0.5027
C -0.5416 -1.9356 -1.7528
C -1.2104 1.4861 0.9826
H -1.0715 2.3294 0.2987
H 1.7525 -0.0553 0.9466
F 2.9014 2.8293 1.6082
H 1.1192 1.1809 2.0779
H -2.4217 -0.7466 -1.3404
C 2.7644 2.3021 0.3818
H 1.4612 -0.8710 -1.6509
H -1.1083 1.8412 2.0061
H 0.9958 -1.8087 -0.2102
N -0.2432 0.4213 0.7442

Harmonic vibrations (cm^-1): 4, 38, 42, 71, 109, 119, 153, 178, 198, 221, 230, 234, 297, 348, 397, 427, 441, 463, 485, 537, 542, 594, 613, 627, 628, 701, 731, 764, 806, 860, 920, 948, 962, 978, 1002, 1028, 1057, 1080, 1116, 1130, 1157, 1175, 1178, 1202, 1209, 1230, 1255, 1260, 1275, 1279, 1291, 1294, 1316, 1347, 1375, 1400, 1433, 1440, 1468, 1489, 1502, 1510, 1522, 1528, 2988, 3010, 3086, 3092, 3093, 3103, 3111, 3144, 3149, 3157, 3160
Zero-point energy: 5.475 eV
Entropy at 298.15 K (vibrations below 60 cm^-1 counted as 60): 520.1 J/(mol K)
Rotational constants (GHz): 1.229, 0.239, 0.224

## CC(C)(C)C#CCc1ccco1, C11H14O

26
CC(C)(C)C#CCc1ccco1
C -2.1267 0.0491 -0.3702
H -4.0641 -0.2902 0.5217
C 3.8857 1.1692 1.0563
H -3.6465 0.4021 -1.8639
H -2.7071 -0.6784 1.5902
C 4.6811 0.0916 0.8653
H -3.0459 1.9625 0.0334
C -2.6467 -0.0302 -1.8080
C 2.6613 -0.5413 0.3156
H -1.3914 2.0799 -0.5838
C 0.3281 -1.0116 -0.2464
C 1.6807 -1.5575 -0.1631
H 4.1978 2.1358 1.4085
H 1.6924 -2.4159 0.5119
H 5.7318 -0.0860 0.9968
H 1.9923 -1.9276 -1.1422
C -2.0525 1.5138 0.0711
H 1.6545 1.3340 0.7137
C 2.5604 0.7551 0.6950
C -3.0639 -0.7232 0.5622
C -0.7804 -0.5384 -0.3048
H -2.6973 -1.0652 -2.1429
O 3.9515 -0.9667 0.4122
H -1.6761 1.5903 1.0904
H -3.1265 -1.7692 0.2661
H -1.9928 0.5178 -2.4848

Harmonic vibrations (cm^-1): 7, 42, 44, 112, 134, 223, 225, 261, 274, 282, 284, 324, 360, 362, 453, 543, 549, 610, 626, 666, 717, 744, 820, 857, 877, 900, 951, 951, 956, 960, 968, 1023, 1057, 1058, 1088, 1102, 1163, 1227, 1230, 1248, 1250, 1253, 1306, 1358, 1399, 1400, 1428, 1429, 1480, 1483, 1493, 1493, 1507, 1507, 1525, 1553, 1646, 2313, 3032, 3033, 3036, 3037, 3069, 3111, 3112, 3117, 3120, 3124, 3125, 3260, 3272, 3293
Zero-point energy: 6.003 eV
Entropy at 298.15 K (vibrations below 60 cm^-1 counted as 60): 465.6 J/(mol K)
Rotational constants (GHz): 2.364, 0.375, 0.349